Snake of single atoms of C, C12, calculated

Start (Å):
C (-0.03, -0.06, -0.05); C (0.82, 1.26, 0.08); C (1.97, 1.89, 0.04); C (2.98, 0.99, -0.12); C (3.78, -0.14, 0.01); C (4.50, -1.26, 0.02); C (5.71, -1.87, -0.04); C (6.68, -0.93, -0.03); C (7.42, 0.55, -0.04); C (8.19, 1.51, 0.05); C (9.63, 1.74, 0.16); C (10.42, 0.62, -0.02)

Relaxed: C12
Energy released: 10.0 eV, ±2%

Relaxed positions (Å):
C -1.88 0.38 0.06
C -0.59 0.36 0.05
C 0.71 0.35 0.04
C 1.98 0.34 0.03
C 3.26 0.34 0.02
C 4.53 0.34 0.01
C 5.82 0.35 0.00
C 7.09 0.35 -0.01
C 8.37 0.36 -0.02
C 9.64 0.37 -0.03
C 10.93 0.38 -0.04
C 12.22 0.39 -0.05

---

Spider of single atoms of C and F, C16F22

Start (Å):
F (0.90, 1.06, -0.01); C (-0.28, 1.25, 0.09); F (-1.08, 0.63, 0.07); C (-1.19, -0.52, -0.00); F (-0.26, -1.38, -0.03); F (0.85, -1.11, 0.11); C (2.44, 0.99, 0.60); F (3.46, 1.46, 1.08); C (4.42, 1.86, 0.00); C (5.12, 2.24, -0.98); F (0.98, 2.58, 0.67); F (1.45, 3.62, 1.09); F (1.80, 4.39, 0.10); F (2.11, 5.08, -0.98); F (-1.08, 2.42, 0.65); F (-1.57, 3.48, 1.02); F (-1.81, 4.31, 0.01); C (-2.22, 5.12, -0.96); F (-2.50, 1.08, 0.73); F (-3.65, 1.55, 1.17); C (-4.37, 1.79, 0.01); C (-5.14, 2.20, -0.91); F (-2.52, -1.16, 0.61); C (-3.59, -1.47, 1.12); F (-4.36, -1.83, 0.05); F (-5.18, -2.23, -0.99); F (-0.93, -2.59, 0.59); C (-1.55, -3.64, 1.12); C (-1.83, -4.31, -0.02); F (-2.04, -5.17, -0.98); F (0.95, -2.46, 0.58); F (1.60, -3.54, 1.19); C (1.87, -4.44, 0.06); C (2.18, -5.20, -1.07); C (2.48, -1.00, 0.73); C (3.59, -1.54, 1.18); C (4.44, -1.85, 0.09); F (5.13, -2.09, -0.95)

Relaxed: C6F3, CF3, 3 C2F2, 3 CF2 (difluorocarbene) and 2 F2
Energy released: 124.2 eV, ±2%

Heated to 2200 K, 1.5 ps at each temperature: C8F5, C2F5, 2 C2F2, 2 CF2 and 2 F2 (fluorine)

---

Wheel of single atoms of B and N, B21N5

Start (Å):
B (4.45, 1.50, -0.05); B (3.60, 2.93, 0.06); B (2.43, 4.18, 0.07); B (0.79, 4.70, -0.11); B (-0.86, 4.62, -0.09); B (-2.40, 4.36, 0.05); B (-3.71, 3.02, 0.04); B (-4.45, 1.63, 0.06); B (-4.82, 0.02, 0.00); B (-4.41, -1.55, -0.03); B (-3.67, -3.10, -0.00); B (-2.39, -4.33, -0.03); B (-0.81, -4.75, 0.06); B (0.92, -4.64, 0.02); B (2.52, -4.15, 0.12); B (3.68, -3.08, -0.06); B (4.40, -1.48, 0.01); N (-3.20, -0.03, 0.06); N (-1.68, -0.03, -0.08); N (0.04, 0.06, -0.01); N (1.71, 0.08, 0.00); N (3.22, 0.11, 0.02); B (0.00, -3.30, -0.00); B (-0.06, -1.70, -0.07); B (-0.01, 1.66, -0.05); B (-0.10, 3.20, 0.01)

Relaxed: B21N5
Energy released: 2893 kJ/mol, ±2%

Heated to 2200 K, 1.5 ps at each temperature: B21N3 and N2 (nitrogen)